Conformers, calculated (isolated molecules, atoms numbered as in the SMILES, hydrogens last, ±0.4 kJ/mol)

CC(C)(C)COCC(C)(C)C

conformer: shape, ΔE (kJ/mol)
1: C1-C2-C5-O6 -60°; C2-C5-O6-C7 180°; C5-O6-C7-C8 180°; O6-C7-C8-C9 -61°, 0.0
2: C1-C2-C5-O6 62°; C2-C5-O6-C7 -179°; C5-O6-C7-C8 -176°; O6-C7-C8-C9 -61°, 0.1
3: C1-C2-C5-O6 59°; C2-C5-O6-C7 117°; C5-O6-C7-C8 -176°; O6-C7-C8-C9 -62°, 7.6
4: C1-C2-C5-O6 58°; C2-C5-O6-C7 102°; C5-O6-C7-C8 106°; O6-C7-C8-C9 177°, 12.9

CC(C)(C)COCCCl

1: C1-C2-C5-O6 61°; C2-C5-O6-C7 180°; C5-O6-C7-C8 -180°; O6-C7-C8-Cl9 180°, 0.0
2: C1-C2-C5-O6 -62°; C2-C5-O6-C7 176°; C5-O6-C7-C8 -179°; O6-C7-C8-Cl9 68°, 1.7
3: C1-C2-C5-O6 -60°; C2-C5-O6-C7 -178°; C5-O6-C7-C8 -176°; O6-C7-C8-Cl9 69°, 1.7
4: C1-C2-C5-O6 61°; C2-C5-O6-C7 -179°; C5-O6-C7-C8 84°; O6-C7-C8-Cl9 178°, 4.1
5: C1-C2-C5-O6 61°; C2-C5-O6-C7 171°; C5-O6-C7-C8 68°; O6-C7-C8-Cl9 59°, 5.7

CC(C)(C)COCCO

1: C1-C2-C5-O6 179°; C2-C5-O6-C7 179°; C5-O6-C7-C8 -177°; O6-C7-C8-O9 61°; C7-C8-O9-H25 -50°, 0.0
2: C1-C2-C5-O6 60°; C2-C5-O6-C7 178°; C5-O6-C7-C8 79°; O6-C7-C8-O9 54°; C7-C8-O9-H25 -41°; hydrogen bond O9-H···O6 2.26 Å, 4.6
3: C1-C2-C5-O6 180°; C2-C5-O6-C7 -115°; C5-O6-C7-C8 -178°; O6-C7-C8-O9 60°; C7-C8-O9-H25 -50°, 7.4
4: C1-C2-C5-O6 61°; C2-C5-O6-C7 180°; C5-O6-C7-C8 -180°; O6-C7-C8-O9 180°; C7-C8-O9-H25 179°, 10.8

CC(C)(C)COCCl

1: C1-C2-C5-O6 -180°; C2-C5-O6-C7 177°; C5-O6-C7-Cl8 72°, 0.0
2: C1-C2-C5-O6 -61°; C2-C5-O6-C7 -179°; C5-O6-C7-Cl8 -178°, 16.7

CC(C)(C)COC[Si](C)(C)C

1: C1-C2-C5-O6 61°; C2-C5-O6-C7 180°; C5-O6-C7-Si8 180°; O6-C7-Si8-C9 -180°, 0.0
2: C1-C2-C5-O6 -62°; C2-C5-O6-C7 178°; C5-O6-C7-Si8 176°; O6-C7-Si8-C9 178°, 0.2
3: C1-C2-C5-O6 -60°; C2-C5-O6-C7 -176°; C5-O6-C7-Si8 100°; O6-C7-Si8-C9 -60°, 9.1

CC(C)COCB(O)O

1: C1-C2-C4-O5 174°; C2-C4-O5-C6 179°; C4-O5-C6-B7 178°; O5-C6-B7-O8 179°; C6-B7-O8-H21 180°; hydrogen bond O9-H···O5 2.14 Å, 0.0
2: C1-C2-C4-O5 -177°; C2-C4-O5-C6 -70°; C4-O5-C6-B7 -173°; O5-C6-B7-O8 1°; C6-B7-O8-H21 0°; hydrogen bond O8-H···O5 2.13 Å, 3.1
3: C1-C2-C4-O5 61°; C2-C4-O5-C6 180°; C4-O5-C6-B7 179°; O5-C6-B7-O8 -1°; C6-B7-O8-H21 0°; hydrogen bond O8-H···O5 2.13 Å, 10.5
4: C1-C2-C4-O5 -62°; C2-C4-O5-C6 -179°; C4-O5-C6-B7 -177°; O5-C6-B7-O8 -178°; C6-B7-O8-H21 0°; hydrogen bond O9-H···O5 2.14 Å, 12.2
5: C1-C2-C4-O5 -54°; C2-C4-O5-C6 -70°; C4-O5-C6-B7 -172°; O5-C6-B7-O8 -179°; C6-B7-O8-H21 0°; hydrogen bond O9-H···O5 2.12 Å, 13.8